Bond dissociation enthalpies of ClCC=CC1CCC1, calculated (gas phase, 298.15 K, machine-learned potential, ±0.5 kcal/mol)

bond: radicals formed, bond dissociation enthalpy (kcal/mol)
- C-H: ClCC=[C]C1CCC1 + [H] (hydrogen atom), 108.7
- C-H: ClC[C]=CC1CCC1 + [H] (hydrogen atom), 108.7
- C-C: [CH]=CCCl + [CH]1CCC1, 103.2
- C-H: ClCC=CC1[CH]CC1 + [H] (hydrogen atom), 100.7
- C-H: ClCC=CC1C[CH]C1 + [H] (hydrogen atom), 100.3
- C-C: [CH2]Cl + [CH]=CC1CCC1, 99.8
- C-H: ClCC=C[C]1CCC1 + [H] (hydrogen atom), 84.1
- C-H: Cl[CH]C=CC1CCC1 + [H] (hydrogen atom), 83.7
- C-Cl: [Cl] (chlorine atom) + [CH2]C=CC1CCC1, 69.4